Reaction enthalpies from bond strengths, computed (isolated molecules, 298.15 K, bond dissociation enthalpies in kcal/mol, from a machine-learned potential, ±0.4 kcal/mol):

Cc1coc(C)n1 + [H][H] (hydrogen) → C (methane) + Cc1ncco1: ΔH -8.1 kcal/mol
  broken: C-C in Cc1coc(C)n1 111.5, H-H in [H][H] (hydrogen) 104.1
  formed: C-H in C (methane) 104.7, C-H in Cc1ncco1 119.0